**Enthalpies of homolysis, calculated (isolated molecules, 298.15 K, from a machine-learned potential, ±0.02 eV)**

COC(=O)CC(O)CSC

bond  radicals formed            enthalpy of homolysis (eV)
O-H   COC(=O)CC([O])CSC + [H]    4.713
C-O   C[O] + CSCC(O)C[C]=O       4.387
C-H   [CH2]OC(=O)CC(O)CSC + [H]  4.325
C-O   COC(=O)C[CH]CSC + [OH]     4.176
C-H   COC(=O)[CH]C(O)CSC + [H]   4.135
C-C   CO[C]=O + [CH2]C(O)CSC     4.133
C-H   COC(=O)CC(O)[CH]SC + [H]   4.085
C-H   [CH2]SCC(O)CC(=O)OC + [H]  4.075
C-H   COC(=O)C[C](O)CSC + [H]    4.031
C-O   [CH3] + CSCC(O)CC([O])=O   3.862
C-C   [CH2]C(=O)OC + CSC[CH]O    3.580
C-C   COC(=O)C[CH]O + [CH2]SC    3.433
C-S   [CH2]C(O)CC(=O)OC + C[S]   3.218
C-S   COC(=O)CC(O)C[S] + [CH3]   3.181

COC(=O)CC(O)Cc1ccccc1

bond  radicals formed                  enthalpy of homolysis (eV)
C-H   COC(=O)CC(O)Cc1cc[c]cc1 + [H]    4.898
C-H   COC(=O)CC(O)Cc1c[c]ccc1 + [H]    4.882
C-H   COC(=O)CC(O)Cc1[c]cccc1 + [H]    4.880
O-H   COC(=O)CC([O])Cc1ccccc1 + [H]    4.699
C-C   [CH2]C(O)CC(=O)OC + [c]1ccccc1   4.530
C-O   C[O] + O=[C]CC(O)Cc1ccccc1       4.407
C-H   [CH2]OC(=O)CC(O)Cc1ccccc1 + [H]  4.324
C-O   COC(=O)C[CH]Cc1ccccc1 + [OH]     4.273
C-H   COC(=O)[CH]C(O)Cc1ccccc1 + [H]   4.186
C-C   CO[C]=O + [CH2]C(O)Cc1ccccc1     4.183
C-H   COC(=O)C[C](O)Cc1ccccc1 + [H]    4.069
C-H   COC(=O)CC(O)[CH]c1ccccc1 + [H]   3.903
C-O   [CH3] + [O]C(=O)CC(O)Cc1ccccc1   3.876
C-C   [CH2]C(=O)OC + O[CH]Cc1ccccc1    3.708
C-C   COC(=O)C[CH]O + [CH2]c1ccccc1    3.263

COCC(O)CBr

bond  radicals formed       enthalpy of homolysis (eV)
O-H   COCC([O])CBr + [H]    4.709
C-H   COCC(O)[CH]Br + [H]   4.355
C-H   [CH2]OCC(O)CBr + [H]  4.210
C-H   CO[CH]C(O)CBr + [H]   4.202
C-O   COC[CH]CBr + [OH]     4.085
C-H   COC[C](O)CBr + [H]    3.892
C-C   COC[CH]O + [CH2]Br    3.773
C-O   C[O] + [CH2]C(O)CBr   3.764
C-O   [CH3] + [O]CC(O)CBr   3.673
C-C   [CH2]OC + O[CH]CBr    3.513
C-Br  [CH2]C(O)COC + [Br]   3.114

COCC(O)CC(C)C

bond  radicals formed          enthalpy of homolysis (eV)
O-H   COCC([O])CC(C)C + [H]    4.674
C-H   [CH2]C(C)CC(O)COC + [H]  4.453
C-H   COCC(O)[CH]C(C)C + [H]   4.351
C-O   COC[CH]CC(C)C + [OH]     4.238
C-H   [CH2]OCC(O)CC(C)C + [H]  4.231
C-H   COCC(O)C[C](C)C + [H]    4.215
C-H   CO[CH]C(O)CC(C)C + [H]   4.182
C-H   COC[C](O)CC(C)C + [H]    4.094
C-C   [CH2]C(O)COC + C[CH]C    3.840
C-C   C[CH]CC(O)COC + [CH3]    3.835
C-O   C[O] + [CH2]C(O)CC(C)C   3.817
C-C   COC[CH]O + [CH2]C(C)C    3.765
C-C   [CH2]OC + CC(C)C[CH]O    3.696
C-O   [CH3] + CC(C)CC(O)C[O]   3.647

COCC(O)CC(F)(F)F

bond  radicals formed             enthalpy of homolysis (eV)
C-F   COCC(O)C[C](F)F + [F]       5.503
O-H   COCC([O])CC(F)(F)F + [H]    4.656
C-H   COCC(O)[CH]C(F)(F)F + [H]   4.453
C-C   [CH2]C(O)COC + F[C](F)F     4.372
C-H   [CH2]OCC(O)CC(F)(F)F + [H]  4.209
C-H   CO[CH]C(O)CC(F)(F)F + [H]   4.183
C-O   COC[CH]CC(F)(F)F + [OH]     4.179
C-H   COC[C](O)CC(F)(F)F + [H]    4.094
C-C   COC[CH]O + [CH2]C(F)(F)F    3.852
C-O   C[O] + [CH2]C(O)CC(F)(F)F   3.815
C-O   [CH3] + [O]CC(O)CC(F)(F)F   3.675
C-C   [CH2]OC + O[CH]CC(F)(F)F    3.663

COCC(O)CCO

bond  radicals formed        enthalpy of homolysis (eV)
O-H   COCC([O])CCO + [H]     4.667
O-H   COCC(O)CC[O] + [H]     4.547
C-H   COCC(O)[CH]CO + [H]    4.368
C-H   [CH2]OCC(O)CCO + [H]   4.157
C-H   COCC(O)C[CH]O + [H]    4.157
C-H   CO[CH]C(O)CCO + [H]    4.149
C-O   COC[CH]CCO + [OH]      4.134
C-O   [CH2]CC(O)COC + [OH]   4.108
C-H   COC[C](O)CCO + [H]     4.059
C-C   [CH2]C(O)COC + [CH2]O  3.820
C-C   COC[CH]O + [CH2]CO     3.805
C-O   C[O] + [CH2]C(O)CCO    3.784
C-O   [CH3] + [O]CC(O)CCO    3.606
C-C   [CH2]OC + O[CH]CCO     3.596